A distorted molecule: calculated positions (Å), relaxed positions (Å), forces (eV/Å, ±0.009) and work on the way back, half of force times distance (eV); atoms in the order of the SMILES, hydrogens last

N[C@](O)(CF)OC(F)(F)F

atom	x (Å)	y (Å)	z (Å)	x0 (Å)	y0 (Å)	z0 (Å)	Fx (eV/Å)	Fy (eV/Å)	Fz (eV/Å)	work (eV)
N1	0.93	0.50	0.87	0.97	0.51	0.86	1.29	1.20	1.39	0.02
C2	-0.23	0.34	0.14	-0.23	0.41	0.08	0.84	1.25	-4.20	0.17
O3	-0.28	1.38	-0.85	-0.27	1.43	-0.84	-2.15	-0.87	1.80	-0.02
C4	-1.49	0.39	0.85	-1.53	0.44	0.86	-4.03	1.39	0.65	0.12
F5	-1.55	1.50	1.72	-1.51	1.55	1.68	0.57	-0.13	-0.76	0.02
O6	-0.25	-0.94	-0.58	-0.29	-0.89	-0.54	-2.12	0.99	2.15	0.11
C7	0.78	-1.41	-1.20	0.78	-1.39	-1.18	2.36	-1.79	0.36	-0.01
F8	1.70	-2.03	-0.35	1.68	-1.92	-0.35	-0.86	1.01	-0.62	0.06
F9	1.44	-0.51	-1.90	1.42	-0.49	-1.93	0.57	0.46	-0.33	0.00
F10	0.39	-2.37	-2.01	0.36	-2.36	-1.98	-0.30	-0.30	-0.53	0.00
H11	1.00	-0.22	1.56	1.06	-0.27	1.50	0.27	-0.45	0.46	0.01
H12	0.89	1.42	1.37	0.94	1.37	1.39	0.02	-1.10	-0.67	0.02
H13	0.57	1.47	-1.20	0.62	1.55	-1.18	1.88	0.12	-0.65	0.05
H14	-1.62	-0.40	1.55	-1.62	-0.45	1.47	-0.01	-1.37	0.16	0.03
H15	-2.42	0.50	0.18	-2.37	0.53	0.17	1.66	-0.41	0.79	0.03

Sum of the work: 0.60 eV. Energy above the relaxed shape: 0.62 eV